Weakest bonds of unstable molecules (computed, isolated molecules, 298.15 K, ±1.8 kJ/mol)

molecule: weakest bond, bond dissociation enthalpy (kJ/mol)
CCCCOO: O-O, 183.8